Relaxed molecules, computed positions (bohr). Atoms in the order of the SMILES, hydrogens last

atom x y z
C1 -5.459 -0.731 3.863
C2 -2.976 -0.547 4.239
C3 -1.083 -2.199 2.964
C4 0.578 -3.611 4.852
O5 2.162 -5.410 3.688
S6 1.046 -0.326 0.992
C7 -1.043 0.456 -1.449
C8 -0.574 1.684 -3.625
C9 1.787 2.693 -4.631
C10 1.741 3.918 -6.852
C11 4.217 2.350 -3.207
H12 -6.237 -2.136 2.597
H13 -6.774 0.508 4.815
H14 -2.226 0.882 5.501
H15 -2.015 -3.579 1.749
H16 -0.639 -4.654 6.142
H17 1.669 -2.248 5.967
H18 3.053 -4.577 2.339
H19 -2.972 -0.102 -1.053
H20 -2.213 1.983 -4.817
H21 3.443 4.696 -7.669
H22 -0.005 4.165 -7.886
H23 5.773 3.203 -4.244
H24 4.634 0.353 -2.929
H25 4.122 3.225 -1.343

Bonds of each atom but hydrogen, with their lengths:
C1: C2 2.518, H12 2.045, H13 2.042
C2: C1 2.518, C3 2.817, H14 2.049
C3: C2 2.817, C4 2.884, S6 3.454, H15 2.061
C4: C3 2.884, O5 2.665, H16 2.057, H17 2.072
O5: C4 2.665, H18 1.819
S6: C3 3.454, C7 3.307
C7: S6 3.307, C8 2.542, H19 2.047
C8: C7 2.542, C9 2.758, H20 2.049
C9: C8 2.758, C10 2.537, C11 2.837
C10: C9 2.537, H21 2.042, H22 2.044
C11: C9 2.837, H23 2.055, H24 2.059, H25 2.061

Double bonds: C1=C2, C7=C8, C9=C10

C3 [C@H]: H15, C4, S6 anticlockwise seen from C2
C7=C8 Z: S6 and C9 on the same side

SMILES: C=C[C@H](CO)S/C=C\C(=C)C


atom x y z
C1 -0.610 1.238 -4.601
N2 1.912 1.174 -3.520
C3 2.220 0.582 -1.246
O4 0.227 -0.002 0.361
C5 0.825 -0.843 2.734
C6 -1.533 -1.261 4.237
O7 2.946 -1.173 3.452
H8 -2.109 0.709 -3.297
H9 -0.958 3.140 -5.304
H10 -0.640 -0.025 -6.224
H11 4.057 0.491 -0.365
H12 -2.843 -2.430 3.172
H13 -2.445 0.552 4.577
H14 -1.053 -2.148 6.019

Bonds of each atom but hydrogen, with their lengths:
C1: N2 2.745, H8 2.056, H9 2.057, H10 2.057
N2: C1 2.745, C3 2.370
C3: N2 2.370, O4 2.626, H11 2.039
O4: C3 2.626, C5 2.588
C5: O4 2.588, C6 2.827, O7 2.263
C6: C5 2.827, H12 2.054, H13 2.058, H14 2.048
O7: C5 2.263

Double bonds: N2=C3, C5=O7

N2=C3 Z: C1 and O4 on the same side

SMILES: C/N=C\OC(C)=O


atom x y z
C1 0.608 8.341 0.117
C2 -1.766 7.211 0.220
C3 -2.033 4.646 -0.242
C4 0.094 3.207 -0.802
O5 -0.330 0.670 -1.200
C6 1.563 -0.632 -2.396
O7 3.572 -1.546 -0.897
C8 1.771 -3.337 -1.879
C9 0.088 -4.611 -0.037
C10 -0.117 -3.818 2.456
C11 -1.756 -5.106 4.051
N12 -3.169 -7.073 3.340
C13 -2.948 -7.819 0.941
C14 -1.354 -6.672 -0.801
C15 2.481 4.297 -0.890
C16 2.715 6.880 -0.435
H17 0.809 10.340 0.477
H18 -3.418 8.331 0.656
H19 -3.856 3.727 -0.178
H20 2.130 0.169 -4.197
H21 2.516 -4.536 -3.365
H22 0.981 -2.237 3.133
H23 -1.943 -4.531 6.006
H24 -4.096 -9.417 0.384
H25 -1.249 -7.378 -2.716
H26 4.136 3.159 -1.252
H27 4.568 7.737 -0.496

Bonds of each atom but hydrogen, with their lengths:
C1: C2 2.631, C16 2.623, H17 2.041
C2: C1 2.631, C3 2.620, H18 2.043
C3: C2 2.620, C4 2.628, H19 2.043
C4: C3 2.628, O5 2.603, C15 2.626
O5: C4 2.603, C6 2.590
C6: O5 2.590, O7 2.668, C8 2.762, H20 2.051
O7: C6 2.668, C8 2.723
C8: C6 2.762, O7 2.723, C9 2.802, H21 2.050
C9: C8 2.802, C10 2.624, C14 2.629
C10: C9 2.624, C11 2.625, H22 2.040
C11: C10 2.625, N12 2.524, H23 2.046
N12: C11 2.524, C13 2.522
C13: N12 2.522, C14 2.625, H24 2.045
C14: C9 2.629, C13 2.625, H25 2.044
C15: C4 2.626, C16 2.633, H26 2.041
C16: C1 2.623, C15 2.633, H27 2.042

Aromatic bonds: C1:C2, C1:C16, C2:C3, C3:C4, C4:C15, C9:C10, C9:C14, C10:C11, C11:N12, N12:C13, C13:C14, C15:C16

SMILES: c1ccc(O[C@H]2O[C@H]2c2ccncc2)cc1


atom x y z
C1 5.012 -1.051 6.209
O2 4.008 1.066 4.864
C3 2.451 0.446 2.945
O4 1.952 -1.714 2.406
C5 1.523 2.761 1.699
C6 -0.093 2.823 -0.264
C7 -1.249 0.696 -1.555
C8 -2.831 1.035 -3.522
B9 -4.097 -1.196 -4.951
O10 -5.671 -0.609 -6.915
O11 -3.578 -3.605 -4.179
H12 6.119 -2.237 4.950
H13 3.491 -2.171 7.016
H14 6.191 -0.258 7.682
H15 2.236 4.509 2.476
H16 -0.609 4.673 -0.981
H17 -0.800 -1.185 -0.896
H18 -3.229 2.956 -4.126
H19 -6.417 -2.028 -7.755
H20 -4.410 -4.914 -5.108

Bonds of each atom but hydrogen, with their lengths:
C1: O2 2.702, H12 2.054, H13 2.054, H14 2.047
O2: C1 2.702, C3 2.548
C3: O2 2.548, O4 2.281, C5 2.788
O4: C3 2.281
C5: C3 2.788, C6 2.543, H15 2.041
C6: C5 2.543, C7 2.744, H16 2.050
C7: C6 2.744, C8 2.547, H17 2.043
C8: C7 2.547, B9 2.936, H18 2.053
B9: C8 2.936, O10 2.584, O11 2.582
O10: B9 2.584, H19 1.810
O11: B9 2.582, H20 1.808

Double bonds: C3=O4, C5=C6, C7=C8

C5=C6 Z: C3 and C7 on the same side
C7=C8 E: C6 and B9 on opposite sides

SMILES: COC(=O)/C=C\C=C\B(O)O


atom x y z
O1 6.394 -0.227 4.882
C2 5.351 0.391 2.950
C3 2.762 -0.598 2.260
O4 1.908 -2.298 4.118
C5 2.841 -1.822 -0.303
C6 1.046 -1.594 -2.068
C7 -1.352 -0.210 -1.814
C8 -2.805 -0.272 0.387
C9 -5.059 1.073 0.458
N10 -5.954 2.438 -1.465
C11 -4.569 2.464 -3.576
C12 -2.299 1.178 -3.847
H13 6.231 1.709 1.604
H14 1.515 1.056 2.178
H15 3.184 -2.299 5.428
H16 4.480 -2.978 -0.714
H17 1.357 -2.503 -3.877
H18 -2.219 -1.381 1.999
H19 -6.212 1.042 2.147
H20 -5.318 3.564 -5.129
H21 -1.277 1.270 -5.613

Bonds of each atom but hydrogen, with their lengths:
O1: C2 2.281
C2: O1 2.281, C3 2.856, H13 2.079
C3: C2 2.856, O4 2.659, C5 2.841, H14 2.073
O4: C3 2.659, H15 1.829
C5: C3 2.841, C6 2.528, H16 2.047
C6: C5 2.528, C7 2.780, H17 2.048
C7: C6 2.780, C8 2.638, C12 2.638
C8: C7 2.638, C9 2.626, H18 2.043
C9: C8 2.626, N10 2.522, H19 2.045
N10: C9 2.522, C11 2.525
C11: N10 2.525, C12 2.623, H20 2.045
C12: C7 2.638, C11 2.623, H21 2.042

Double bonds: O1=C2, C5=C6
Aromatic bonds: C7:C8, C7:C12, C8:C9, C9:N10, N10:C11, C11:C12

C3 [C@H]: H14, O4, C5 anticlockwise seen from C2
C5=C6 Z: C3 and C7 on the same side

SMILES: O=C[C@H](O)/C=C\c1ccncc1


atom x y z
C1 -2.941 -1.190 3.172
O2 -3.451 1.208 2.077
C3 -2.188 3.162 3.230
O4 0.519 2.990 2.936
S5 1.706 3.617 0.245
O6 4.274 4.190 0.760
O7 0.089 5.359 -1.017
C8 1.570 0.691 -1.317
C9 3.437 -1.094 -0.819
C10 3.297 -3.436 -1.993
C11 1.322 -3.965 -3.647
C12 -0.519 -2.153 -4.143
C13 -0.407 0.195 -2.973
H14 -4.234 -2.521 2.300
H15 -3.269 -1.137 5.211
H16 -0.999 -1.771 2.807
H17 -2.422 3.144 5.277
H18 -2.843 4.910 2.385
H19 4.966 -0.631 0.450
H20 4.730 -4.843 -1.626
H21 1.222 -5.787 -4.561
H22 -2.040 -2.565 -5.441
H23 -1.817 1.627 -3.318

Bonds of each atom but hydrogen, with their lengths:
C1: O2 2.685, H14 2.050, H15 2.066, H16 2.060
O2: C1 2.685, C3 2.597
C3: O2 2.597, O4 2.728, H17 2.060, H18 2.049
O4: C3 2.728, S5 3.007
S5: O4 3.007, O6 2.681, O7 2.691, C8 3.320
O6: S5 2.681
O7: S5 2.691
C8: S5 3.320, C9 2.631, C13 2.626
C9: C8 2.631, C10 2.624, H19 2.040
C10: C9 2.624, C11 2.630, H20 2.042
C11: C10 2.630, C12 2.630, H21 2.041
C12: C11 2.630, C13 2.626, H22 2.042
C13: C8 2.626, C12 2.626, H23 2.039

Double bonds: S5=O6, S5=O7
Aromatic bonds: C8:C9, C8:C13, C9:C10, C10:C11, C11:C12, C12:C13

SMILES: COCOS(=O)(=O)c1ccccc1


atom x y z
O1 -1.511 1.897 -1.250
C2 -1.109 -0.231 -0.557
C3 -2.900 -1.791 1.012
C4 -4.238 -0.177 2.952
Cl5 -2.050 0.913 5.278
O6 0.997 -1.532 -1.137
C7 2.755 -0.222 -2.705
C8 4.327 1.590 -1.163
F9 5.740 0.294 0.534
F10 5.940 2.785 -2.762
H11 -1.888 -3.345 1.896
H12 -4.299 -2.587 -0.282
H13 -5.064 1.487 2.085
H14 -5.680 -1.248 3.943
H15 1.776 0.823 -4.177
H16 3.983 -1.654 -3.513
H17 3.219 2.997 -0.155

Bonds of each atom but hydrogen, with their lengths:
O1: C2 2.274
C2: O1 2.274, C3 2.847, O6 2.542
C3: C2 2.847, C4 2.856, H11 2.054, H12 2.065
C4: C3 2.856, Cl5 3.374, H13 2.050, H14 2.051
Cl5: C4 3.374
O6: C2 2.542, C7 2.695
C7: O6 2.695, C8 2.852, H15 2.054, H16 2.052
C8: C7 2.852, F9 2.560, F10 2.566, H17 2.055
F9: C8 2.560
F10: C8 2.566

Double bond: O1=C2

SMILES: O=C(CCCl)OCC(F)F


atom x y z
C1 -4.257 1.671 -3.840
C2 -3.646 3.853 -2.501
C3 -1.711 3.827 -0.734
C4 -0.385 1.600 -0.313
O5 1.523 1.744 1.473
C6 2.693 -0.442 2.111
C7 4.948 -1.470 1.410
N8 5.328 -3.707 2.695
C9 3.332 -4.001 4.127
N10 1.656 -2.065 3.849
C11 -0.958 -0.593 -1.631
C12 -2.909 -0.536 -3.399
H13 -5.765 1.696 -5.215
H14 -4.679 5.582 -2.835
H15 -1.204 5.498 0.323
H16 6.297 -0.734 0.084
H17 2.996 -5.552 5.400
H18 -0.002 -1.828 4.737
H19 0.103 -2.307 -1.304
H20 -3.362 -2.236 -4.434

Bonds of each atom but hydrogen, with their lengths:
C1: C2 2.632, C12 2.623, H13 2.041
C2: C1 2.632, C3 2.621, H14 2.042
C3: C2 2.621, C4 2.626, H15 2.041
C4: C3 2.626, O5 2.617, C11 2.622
O5: C4 2.617, C6 2.560
C6: O5 2.560, C7 2.576, N10 2.594
C7: C6 2.576, N8 2.608, H16 2.030
N8: C7 2.608, C9 2.474
C9: N8 2.474, N10 2.576, H17 2.034
N10: C6 2.594, C9 2.576, H18 1.896
C11: C4 2.622, C12 2.634, H19 2.042
C12: C1 2.623, C11 2.634, H20 2.041

Aromatic bonds: C1:C2, C1:C12, C2:C3, C3:C4, C4:C11, C6:C7, C6:N10, C7:N8, N8:C9, C9:N10, C11:C12

SMILES: c1ccc(Oc2cnc[nH]2)cc1